Conformers, calculated (gas phase, atoms numbered as in the SMILES, hydrogens last, ±0.1 kcal/mol):

C#Cc1nnc(C(/C=N/c2cccnc2)=C/OC)o1:

| conformer | shape | ΔE (kcal/mol) |
| --- | --- | --- |
| 1 | N5-C6-C7-C8 145°; C6-C7-C8-N9 -8°; C8-N9-C10-C11 140°; C7-C16-O17-C18 175° | 0.00 |
| 2 | N5-C6-C7-C8 1°; C6-C7-C8-N9 180°; C8-N9-C10-C11 39°; C7-C16-O17-C18 180° | 1.61 |
| 3 | N5-C6-C7-C8 -1°; C6-C7-C8-N9 178°; C8-N9-C10-C11 140°; C7-C16-O17-C18 -179° | 1.69 |
| 4 | N5-C6-C7-C8 -4°; C6-C7-C8-N9 141°; C8-N9-C10-C11 139°; C7-C16-O17-C18 -16° | 2.93 |
| 5 | N5-C6-C7-C8 4°; C6-C7-C8-N9 -139°; C8-N9-C10-C11 -40°; C7-C16-O17-C18 16° | 3.08 |

C#Cc1nnc(C(/C=N\c2cccnc2)=C/OC)o1:

| conformer | shape | ΔE (kcal/mol) |
| --- | --- | --- |
| 1 | N5-C6-C7-C8 8°; C6-C7-C8-N9 -136°; C8-N9-C10-C11 61°; C7-C16-O17-C18 -160° | 0.00 |
| 2 | N5-C6-C7-C8 8°; C6-C7-C8-N9 -134°; C8-N9-C10-C11 61°; C7-C16-O17-C18 -160° | 0.01 |
| 3 | N5-C6-C7-C8 150°; C6-C7-C8-N9 -27°; C8-N9-C10-C11 131°; C7-C16-O17-C18 173° | 0.03 |
| 4 | N5-C6-C7-C8 -6°; C6-C7-C8-N9 138°; C8-N9-C10-C11 129°; C7-C16-O17-C18 159° | 0.25 |
| 5 | N5-C6-C7-C8 163°; C6-C7-C8-N9 141°; C8-N9-C10-C11 129°; C7-C16-O17-C18 162° | 0.80 |

C#Cc1nnc(C(/C=N\c2cccnc2)=C\OC)o1:

| conformer | shape | ΔE (kcal/mol) |
| --- | --- | --- |
| 1 | N5-C6-C7-C8 124°; C6-C7-C8-N9 -8°; C8-N9-C10-C11 -61°; C7-C16-O17-C18 177° | 0.00 |
| 2 | N5-C6-C7-C8 -117°; C6-C7-C8-N9 5°; C8-N9-C10-C11 65°; C7-C16-O17-C18 8° | 0.18 |
| 3 | N5-C6-C7-C8 -7°; C6-C7-C8-N9 152°; C8-N9-C10-C11 120°; C7-C16-O17-C18 -177° | 0.32 |
| 4 | N5-C6-C7-C8 -9°; C6-C7-C8-N9 147°; C8-N9-C10-C11 -67°; C7-C16-O17-C18 -179° | 0.33 |

C#Cc1nnc(C(=C\OC)/C=N/c2cccnc2)o1:

| conformer | shape | ΔE (kcal/mol) |
| --- | --- | --- |
| 1 | N5-C6-C7-C8 179°; C7-C8-O9-C10 -179°; C6-C7-C11-N12 -178°; C11-N12-C13-C14 39° | 0.00 |
| 2 | N5-C6-C7-C8 178°; C7-C8-O9-C10 -178°; C6-C7-C11-N12 -173°; C11-N12-C13-C14 -139° | 0.12 |

C#Cc1nnc(CCOC(N)=O)o1:

| conformer | shape | ΔE (kcal/mol) |
| --- | --- | --- |
| 1 | N5-C6-C7-C8 -97°; C6-C7-C8-O9 64°; C7-C8-O9-C10 -91°; C8-O9-C10-N11 177°; O9-C10-N11-H19 -20° | 0.00 |
| 2 | N5-C6-C7-C8 -110°; C6-C7-C8-O9 55°; C7-C8-O9-C10 78°; C8-O9-C10-N11 -177°; O9-C10-N11-H19 19° | 0.56 |
| 3 | N5-C6-C7-C8 85°; C6-C7-C8-O9 56°; C7-C8-O9-C10 78°; C8-O9-C10-N11 -177°; O9-C10-N11-H19 -13° | 0.88 |
| 4 | N5-C6-C7-C8 -9°; C6-C7-C8-O9 174°; C7-C8-O9-C10 78°; C8-O9-C10-N11 -179°; O9-C10-N11-H19 -16° | 0.95 |
| 5 | N5-C6-C7-C8 125°; C6-C7-C8-O9 -60°; C7-C8-O9-C10 176°; C8-O9-C10-N11 179°; O9-C10-N11-H19 15° | 1.31 |

C#Cc1nnc(CNC(C)=O)nc1NC(=O)CC#N:

| conformer | shape | ΔE (kcal/mol) |
| --- | --- | --- |
| 1 | N5-C6-C7-N8 121°; C6-C7-N8-C9 -127°; C7-N8-C9-C10 178°; N12-C13-N14-C15 -3°; C13-N14-C15-O16 180°; hydrogen bond N8-H···N19 2.25 Å | 0.00 |
| 2 | N5-C6-C7-N8 120°; C6-C7-N8-C9 -129°; C7-N8-C9-C10 179°; N12-C13-N14-C15 -2°; C13-N14-C15-O16 -179°; hydrogen bond N8-H···N19 2.26 Å | 0.01 |
| 3 | N5-C6-C7-N8 163°; C6-C7-N8-C9 80°; C7-N8-C9-C10 179°; N12-C13-N14-C15 -7°; C13-N14-C15-O16 -179° | 0.08 |
| 4 | N5-C6-C7-N8 170°; C6-C7-N8-C9 81°; C7-N8-C9-C10 31°; N12-C13-N14-C15 -10°; C13-N14-C15-O16 168° | 0.77 |
| 5 | N5-C6-C7-N8 74°; C6-C7-N8-C9 71°; C7-N8-C9-C10 -175°; N12-C13-N14-C15 16°; C13-N14-C15-O16 177° | 0.79 |